Calculated positions (nm) and forces (kJ/mol/nm, ±9), distorted molecules. Atoms in the order of the SMILES, hydrogens last

**CCC[SiH2][Si](C)(C)C**

Energy above the relaxed shape: 769.7 kJ/mol

atom x y z Fx Fy Fz
C1 0.1047 0.3217 -0.1686 -11597 -1097 784
C2 0.0120 0.1885 -0.1302 -11824 18543 4701
C3 -0.0287 0.2069 0.0389 1738 -2329 -2583
Si4 -0.1107 0.0486 0.0925 -2264 1934 2556
Si5 -0.0182 -0.1486 0.0478 -621 -1878 501
C6 -0.1101 -0.2886 0.1358 -2174 6088 3435
C7 -0.0259 -0.1924 -0.1303 -1455 -2965 -924
C8 0.1478 -0.1532 0.1167 4001 5401 521
H9 0.1863 0.3067 -0.1321 8774 -554 4900
H10 0.0345 0.4021 -0.1484 1014 492 320
H11 0.1133 0.3071 -0.2633 547 -182 -6072
H12 -0.0889 0.1976 -0.1790 1357 -632 -47
H13 0.0610 0.1226 -0.1384 10667 -15875 -2253
H14 -0.0904 0.2977 0.0556 1208 -492 325
H15 0.0690 0.1733 0.0830 -237 2175 279
H16 -0.1671 0.0624 0.2578 1101 -335 -2168
H17 -0.2359 0.0683 0.0266 -1232 -543 -576
H18 -0.0547 -0.3678 0.1547 1701 -4540 -522
H19 -0.2192 -0.2771 0.1256 475 -1277 -400
H20 -0.1032 -0.2600 0.2571 -218 195 -2497
H21 -0.1364 -0.1926 -0.1654 1533 -211 717
H22 0.0188 -0.1249 -0.1962 1022 997 -999
H23 0.0172 -0.3025 -0.1524 -910 2375 535
H24 0.1802 -0.1181 0.2222 -1372 -375 -1312
H25 0.2293 -0.0658 0.0523 -2426 -2142 1415
H26 0.2088 -0.2339 0.1056 1191 -2774 -633

**CC[C@@H](O)[C@H](O)CSC**

Energy above the relaxed shape: 647.4 kJ/mol

atom x y z Fx Fy Fz
C1 -0.1888 -0.0864 -0.2670 3114 -824 4141
C2 -0.1286 -0.0126 -0.1209 110 -5289 -3647
C3 0.0159 -0.0566 -0.1122 788 -1941 -51
O4 0.0917 -0.0103 -0.2240 2838 -814 1531
C5 0.0729 -0.0076 0.0126 2892 4267 1844
O6 0.2315 -0.0272 0.0063 -3130 -372 -226
C7 0.0091 -0.0650 0.1455 2413 3276 -1017
S8 0.1086 -0.0020 0.2870 -707 1663 -425
C9 0.0561 0.1821 0.2851 -9228 -18395 27546
H10 -0.1718 -0.1955 -0.2646 -348 398 525
H11 -0.2871 -0.0625 -0.2644 -2754 739 -838
H12 -0.1229 -0.0559 -0.3401 585 1268 -1880
H13 -0.1394 0.0877 -0.1347 -335 2631 109
H14 -0.1866 -0.0635 -0.0473 -401 338 797
H15 0.0325 -0.1714 -0.0970 -873 1335 -870
H16 0.1925 -0.0272 -0.1912 -3331 716 -1175
H17 0.0671 0.1155 0.0080 -105 -2783 393
H18 0.2614 -0.0159 0.0969 -113 83 232
H19 -0.0913 -0.0227 0.1544 -60 -1139 66
H20 0.0440 -0.1635 0.1472 -951 -2024 38
H21 0.0982 0.2119 0.3950 -856 -188 -2875
H22 -0.0572 0.1794 0.2988 1449 107 -248
H23 0.0766 0.2245 0.2257 9004 16946 -23971

**COC(=O)/C(=C/CF)C1CC1**

Energy above the relaxed shape: 527.7 kJ/mol

atom x y z Fx Fy Fz
C1 -0.2886 0.0657 -0.1942 122 10352 8123
O2 -0.1653 0.0700 -0.1135 1543 812 -725
C3 -0.1464 -0.0354 -0.0219 5198 7780 -3474
O4 -0.2359 -0.0982 -0.0120 -8811 -8768 2630
C5 -0.0187 -0.0327 0.0464 1806 3943 -1624
C6 -0.0070 -0.1072 0.1539 7189 3809 -734
C7 0.1034 -0.1238 0.2509 2640 6036 -2191
F8 0.0604 -0.1266 0.3775 -244 -1464 878
C9 0.0777 0.0824 -0.0105 -417 -4795 549
C10 0.2179 0.0382 -0.0054 1413 17 -1284
C11 0.1416 0.0450 -0.1462 3097 11791 6176
H12 -0.2978 -0.0164 -0.2300 -827 -9260 -5292
H13 -0.2872 0.1638 -0.2495 -45 -1622 152
H14 -0.3760 0.0685 -0.1130 1409 284 -1758
H15 -0.0819 -0.1565 0.1669 -8217 -5881 1866
H16 0.1855 -0.1850 0.2107 -542 -801 1134
H17 0.1608 -0.0094 0.2450 -1154 -2872 73
H18 0.0598 0.1816 0.0197 -560 899 -103
H19 0.2953 0.1099 0.0216 -270 166 -504
H20 0.2560 -0.0608 0.0211 -852 119 120
H21 0.1279 -0.0369 -0.1823 -1866 -8749 -4304
H22 0.1729 0.1387 -0.2026 -612 -1795 292

**O=C(O)c1ccc(Oc2ccccc2)[nH]1**

Energy above the relaxed shape: 111.4 kJ/mol

atom x y z Fx Fy Fz
O1 -0.1338 -0.1976 -0.3415 13380 -7187 -9930
C2 -0.2120 -0.1550 -0.2829 -11652 6581 8969
O3 -0.3410 -0.1910 -0.2953 -1339 -67 190
C4 -0.1912 -0.0530 -0.1820 -538 631 755
C5 -0.2765 0.0147 -0.0971 139 -84 -109
C6 -0.1982 0.1045 -0.0209 117 47 27
C7 -0.0680 0.0878 -0.0628 -122 64 87
O8 0.0449 0.1521 -0.0248 65 27 16
C9 0.1207 0.0934 0.0752 -8 8 -17
C10 0.2362 0.1619 0.1108 -1 21 -15
C11 0.3179 0.1099 0.2101 4 19 -7
C12 0.2848 -0.0096 0.2734 15 -18 18
C13 0.1690 -0.0766 0.2364 -6 -6 1
C14 0.0857 -0.0258 0.1370 3 -26 13
N15 -0.0639 -0.0070 -0.1595 -7 -111 -114
H16 -0.3432 -0.2583 -0.3643 -38 49 58
H17 -0.3829 0.0004 -0.0922 -16 -9 -3
H18 -0.2310 0.1730 0.0551 6 15 11
H19 0.2600 0.2545 0.0604 -2 -15 11
H20 0.4077 0.1631 0.2381 5 -3 3
H21 0.3488 -0.0498 0.3505 -9 3 -6
H22 0.1423 -0.1695 0.2849 0 9 -3
H23 -0.0046 -0.0779 0.1088 -5 9 -1
H24 0.0175 -0.0387 -0.2095 9 45 48